Computed conformers (isolated molecules, atoms numbered as in the SMILES, hydrogens last, machine-learned potential, ±0.4 kJ/mol)

CC(=O)CN(C[C@@H](C)[C@@H](C)Oc1cn[nH]c1)[C@H](F)C(F)(F)F

conformer,shape,ΔE (kJ/mol)
1,C1-C2-C4-N5 175°; C2-C4-N5-C6 -104°; C4-N5-C6-C7 70°; N5-C6-C7-C8 74°; C6-C7-C9-C10 -62°,0.0
2,C1-C2-C4-N5 -168°; C2-C4-N5-C6 -82°; C4-N5-C6-C7 -78°; N5-C6-C7-C8 177°; C6-C7-C9-C10 -179°,5.5
3,C1-C2-C4-N5 111°; C2-C4-N5-C6 62°; C4-N5-C6-C7 60°; N5-C6-C7-C8 52°; C6-C7-C9-C10 56°,13.8
4,C1-C2-C4-N5 -169°; C2-C4-N5-C6 -88°; C4-N5-C6-C7 -98°; N5-C6-C7-C8 58°; C6-C7-C9-C10 173°,14.6
5,C1-C2-C4-N5 -176°; C2-C4-N5-C6 -138°; C4-N5-C6-C7 106°; N5-C6-C7-C8 -176°; C6-C7-C9-C10 177°,17.6

CC(=O)CN(C[C@@H](C)[C@H](C)Oc1cn[nH]c1)[C@@H](F)C(F)(F)F

conformer,shape,ΔE (kJ/mol)
1,C1-C2-C4-N5 171°; C2-C4-N5-C6 -150°; C4-N5-C6-C7 112°; N5-C6-C7-C8 -180°; C6-C7-C9-C10 83°,0.0
2,C1-C2-C4-N5 -172°; C2-C4-N5-C6 -116°; C4-N5-C6-C7 83°; N5-C6-C7-C8 -75°; C6-C7-C9-C10 171°,4.8
3,C1-C2-C4-N5 98°; C2-C4-N5-C6 59°; C4-N5-C6-C7 66°; N5-C6-C7-C8 68°; C6-C7-C9-C10 -69°,7.8
4,C1-C2-C4-N5 -168°; C2-C4-N5-C6 69°; C4-N5-C6-C7 78°; N5-C6-C7-C8 68°; C6-C7-C9-C10 -173°,8.8
5,C1-C2-C4-N5 -175°; C2-C4-N5-C6 67°; C4-N5-C6-C7 63°; N5-C6-C7-C8 55°; C6-C7-C9-C10 -72°,18.3